**Reaction enthalpies from bond strengths (computed, gas phase, 298.15 K, bond dissociation enthalpies in kJ/mol, machine-learned potential, ±2 kJ/mol)**

C=Cc1ccc2cc(C(F)(F)F)oc2c1 + Cl (hydrogen chloride) -> C=Cc1ccc2c(Cl)c(C(F)(F)F)oc2c1 + [H][H] (hydrogen)
Broken: C-H in C=Cc1ccc2cc(C(F)(F)F)oc2c1 507, Cl-H in Cl (hydrogen chloride) 431
Formed: C-Cl in C=Cc1ccc2c(Cl)c(C(F)(F)F)oc2c1 416, H-H in [H][H] (hydrogen) 435
ΔH = 938 - 851 = 87 kJ/mol

C=CCSC=Cc1ccc(N)cc1 + OO (hydrogen peroxide) -> O (water) + C=CC(O)SC=Cc1ccc(N)cc1
Broken: H-C in C=CCSC=Cc1ccc(N)cc1 343, O-O in OO (hydrogen peroxide) 210
Formed: H-O in O (water) 496, C-O in C=CC(O)SC=Cc1ccc(N)cc1 326
ΔH = 553 - 822 = -269 kJ/mol

CC1CCCC(C(C)(C)C)O1 + ClCl (chlorine) -> Cl (hydrogen chloride) + CC1CCCC(Cl)(C(C)(C)C)O1
Broken: H-C in CC1CCCC(C(C)(C)C)O1 398, Cl-Cl in ClCl (chlorine) 242
Formed: H-Cl in Cl (hydrogen chloride) 431, C-Cl in CC1CCCC(Cl)(C(C)(C)C)O1 353
ΔH = 640 - 784 = -144 kJ/mol

CS(=O)c1cccc(C=Cc2ccncc2)c1 + C (methane) -> CS(C)=O (dimethyl sulfoxide) + C(=Cc1ccncc1)c1ccccc1
Broken: S-C in CS(=O)c1cccc(C=Cc2ccncc2)c1 276, C-H in C (methane) 438
Formed: S-C in CS(C)=O (dimethyl sulfoxide) 227, C-H in C(=Cc1ccncc1)c1ccccc1 471
ΔH = 714 - 698 = 16 kJ/mol

COC(=S)CS(C)(=O)=O + N (ammonia) -> CS(=O)(=O)CN + COC=S
Broken: C-C in COC(=S)CS(C)(=O)=O 380, N-H in N (ammonia) 449
Formed: C-N in CS(=O)(=O)CN 376, C-H in COC=S 403
ΔH = 829 - 779 = 50 kJ/mol

CSc1ccc(F)nn1 + [H][H] (hydrogen) -> F (hydrogen fluoride) + CSc1cccnn1
Broken: F-C in CSc1ccc(F)nn1 523, H-H in [H][H] (hydrogen) 435
Formed: F-H in F (hydrogen fluoride) 570, C-H in CSc1cccnn1 456
ΔH = 958 - 1026 = -68 kJ/mol